A distorted molecule: calculated positions (Å) and forces (eV/Å, ±0.009); atoms in the order of the SMILES, hydrogens last

Oc1ccc([SiH3])s1

Energy above the relaxed shape: 4.397 eV

atom,x (Å),y (Å),z (Å),Fx (eV/Å),Fy (eV/Å),Fz (eV/Å)
O1,-2.847,-0.501,-1.405,2.831,0.256,0.808
C2,-1.374,-0.170,-0.501,-9.950,-6.899,-17.749
C3,-1.552,0.255,0.550,-0.748,6.308,15.683
C4,-0.176,0.362,0.890,2.440,0.648,1.761
C5,0.686,-0.052,-0.096,1.867,0.297,0.842
Si6,2.530,-0.062,-0.012,0.132,0.066,0.179
S7,-0.213,-0.586,-1.475,2.990,-0.653,-1.470
H8,-3.599,-0.259,-0.860,0.251,0.142,0.363
H9,-2.373,0.531,1.195,0.050,-0.175,-0.435
H10,0.171,0.735,1.842,0.179,0.017,0.047
H11,3.123,0.787,-1.063,-0.037,-0.004,-0.015
H12,3.069,-1.427,-0.173,-0.036,-0.004,-0.013
H13,2.896,0.463,1.316,0.032,-0.001,0.000